# Conformers of O[C@@H](Oc1cn[nH]n1)c1nccnc1Cl (calculated, gas phase, atoms numbered as in the SMILES, hydrogens last, ±0.4 kJ/mol)

conformer,shape,ΔE (kJ/mol)
1,H16-O1-C2-O3 -88°; O1-C2-O3-C4 -71°; C2-O3-C4-C5 18°; O1-C2-C9-N10 -20°; hydrogen bond O1-H···N10 2.08 Å,0.00
2,H16-O1-C2-O3 -98°; O1-C2-O3-C4 63°; C2-O3-C4-C5 179°; O1-C2-C9-N10 -7°; hydrogen bond O1-H···N10 2.10 Å,4.04
3,H16-O1-C2-O3 73°; O1-C2-O3-C4 -68°; C2-O3-C4-C5 -173°; O1-C2-C9-N10 119°; hydrogen bond O1-H···N8 2.17 Å,6.15
4,H16-O1-C2-O3 -70°; O1-C2-O3-C4 -172°; C2-O3-C4-C5 179°; O1-C2-C9-N10 -58°,7.24
5,H16-O1-C2-O3 74°; O1-C2-O3-C4 -68°; C2-O3-C4-C5 -173°; O1-C2-C9-N10 -94°; hydrogen bond O1-H···N8 2.18 Å,9.05